# Enthalpies of isomers, calculated (isolated molecules, 298.15 K)

## C4H10OSi (±0.7 kJ/mol)

{"isomer": "CO[C@H]1C[C@H]1[SiH3]", "relative_enthalpy_kj_per_mol": 0.0}
{"isomer": "CO[C@H]1C[C@@H]1[SiH3]", "relative_enthalpy_kj_per_mol": 0.5}

## C17H27N3O3S (±1.4 kJ/mol)

{"isomer": "O=S(=O)(N[C@H]1CC[C@H](CCO)[C@H]2CCNNC[C@@H]21)c1ccccc1", "relative_enthalpy_kj_per_mol": 0.0}
{"isomer": "O=S(=O)(N[C@H]1CC[C@H](CCO)[C@@H]2CCNNC[C@@H]21)c1ccccc1", "relative_enthalpy_kj_per_mol": 11.7}
{"isomer": "O=S(=O)(N[C@H]1CC[C@H](CCO)[C@@H]2CCNNC[C@H]21)c1ccccc1", "relative_enthalpy_kj_per_mol": 13.7}
{"isomer": "O=S(=O)(N[C@H]1CC[C@H](CCO)[C@H]2CCNNC[C@H]21)c1ccccc1", "relative_enthalpy_kj_per_mol": 17.7}